# Effects of one substituent (calculated, gas phase, 298.15 K, ±0.02 eV)

## Addition of methanol to the carbonyl group with CO

substituent: molecule | product | reaction enthalpy (eV)
- methoxycarbonyl: COC(=O)C(O)CC(C)=O | COC(=O)C(O)CC(C)(O)OC | -0.467
- carbamoyl: CC(=O)CC(O)C(N)=O | COC(C)(O)CC(O)C(N)=O | -0.462
- nitro: CC(=O)CC(O)[N+](=O)[O-] | COC(C)(O)CC(O)[N+](=O)[O-] | -0.452
- carboxy: CC(=O)CC(O)C(=O)O | COC(C)(O)CC(O)C(=O)O | -0.442
- methylthio: CSC(O)CC(C)=O | COC(C)(O)CC(O)SC | -0.429
- bromo: CC(=O)CC(O)Br | COC(C)(O)CC(O)Br | -0.425
- fluoromethyl: CC(=O)CC(O)CF | COC(C)(O)CC(O)CF | -0.424
- 4-fluorophenyl: CC(=O)CC(O)c1ccc(F)cc1 | COC(C)(O)CC(O)c1ccc(F)cc1 | -0.404
- 4-aminophenyl: CC(=O)CC(O)c1ccc(N)cc1 | COC(C)(O)CC(O)c1ccc(N)cc1 | -0.368
- 4-(trifluoromethyl)phenyl: CC(=O)CC(O)c1ccc(C(F)(F)F)cc1 | COC(C)(O)CC(O)c1ccc(C(F)(F)F)cc1 | -0.361
- allyl: C=CCC(O)CC(C)=O | C=CCC(O)CC(C)(O)OC | -0.347
- cyanomethyl: CC(=O)CC(O)CC#N | COC(C)(O)CC(O)CC#N | -0.328
- methoxy: COC(O)CC(C)=O | COC(O)CC(C)(O)OC | -0.328
- chloro: CC(=O)CC(O)Cl | COC(C)(O)CC(O)Cl | -0.323
- hydroxymethyl: CC(=O)CC(O)CO | COC(C)(O)CC(O)CO | -0.317
- 4-methylphenyl: CC(=O)CC(O)c1ccc(C)cc1 | COC(C)(O)CC(O)c1ccc(C)cc1 | -0.316
- chloromethyl: CC(=O)CC(O)CCl | COC(C)(O)CC(O)CCl | -0.305
- difluoromethyl: CC(=O)CC(O)C(F)F | COC(C)(O)CC(O)C(F)F | -0.298
- propargyl: C#CCC(O)CC(C)=O | C#CCC(O)CC(C)(O)OC | -0.287
- 2-thienyl: CC(=O)CC(O)c1cccs1 | COC(C)(O)CC(O)c1cccs1 | -0.272

## Bond dissociation enthalpy

substituent: molecule | product | bond dissociation enthalpy (eV)
- carbamoyl: NC(=O)C(N)C(=O)NCBr | NC(=O)C(N)C(=O)N[CH]Br + [H] | 4.142
- amino: NC(N)C(=O)NCBr | NC(N)C(=O)N[CH]Br + [H] | 4.142
- H: NCC(=O)NCBr | NCC(=O)N[CH]Br + [H] | 4.144
- formyl: NC(C=O)C(=O)NCBr | NC(C=O)C(=O)N[CH]Br + [H] | 4.145
- cyclopropyl: NC(C(=O)NCBr)C1CC1 | NC(C(=O)N[CH]Br)C1CC1 + [H] | 4.145
- cyano: N#CC(N)C(=O)NCBr | N#CC(N)C(=O)N[CH]Br + [H] | 4.147
- phenyl: NC(C(=O)NCBr)c1ccccc1 | NC(C(=O)N[CH]Br)c1ccccc1 + [H] | 4.148
- methoxy: COC(N)C(=O)NCBr | COC(N)C(=O)N[CH]Br + [H] | 4.152
- vinyl: C=CC(N)C(=O)NCBr | C=CC(N)C(=O)N[CH]Br + [H] | 4.154
- trifluoromethyl: NC(C(=O)NCBr)C(F)(F)F | NC(C(=O)N[CH]Br)C(F)(F)F + [H] | 4.155
- hydroxy: NC(O)C(=O)NCBr | NC(O)C(=O)N[CH]Br + [H] | 4.162
- tert-butyl: CC(C)(C)C(N)C(=O)NCBr | CC(C)(C)C(N)C(=O)N[CH]Br + [H] | 4.164
- carboxy: NC(C(=O)O)C(=O)NCBr | NC(C(=O)O)C(=O)N[CH]Br + [H] | 4.165
- hydroxymethyl: NC(CO)C(=O)NCBr | NC(CO)C(=O)N[CH]Br + [H] | 4.170
- cyclobutyl: NC(C(=O)NCBr)C1CCC1 | NC(C(=O)N[CH]Br)C1CCC1 + [H] | 4.187
- 4-fluorophenyl: NC(C(=O)NCBr)c1ccc(F)cc1 | NC(C(=O)N[CH]Br)c1ccc(F)cc1 + [H] | 4.200
- nitro: NC(C(=O)NCBr)[N+](=O)[O-] | NC(C(=O)N[CH]Br)[N+](=O)[O-] + [H] | 4.202
- methylsulfonyl: CS(=O)(=O)C(N)C(=O)NCBr | CS(=O)(=O)C(N)C(=O)N[CH]Br + [H] | 4.218
- bromo: NC(Br)C(=O)NCBr | NC(Br)C(=O)N[CH]Br + [H] | 4.225
- aminomethyl: NCC(N)C(=O)NCBr | NCC(N)C(=O)N[CH]Br + [H] | 4.229

- vinyl: C=CC(Cl)CCOC | C=C[CH]Cl + [CH2]COC | 3.303
- 4-nitrophenyl: COCCC(Cl)c1ccc([N+](=O)[O-])cc1 | [CH2]COC + O=[N+]([O-])c1ccc([CH]Cl)cc1 | 3.398
- trimethylsilyl: COCCC(Cl)[Si](C)(C)C | [CH2]COC + C[Si](C)(C)[CH]Cl | 3.704
- ethyl: CCC(Cl)CCOC | CC[CH]Cl + [CH2]COC | 3.904
- 2-hydroxyethyl: COCCC(Cl)CCO | [CH2]COC + OCC[CH]Cl | 3.909
- H: COCCCCl | [CH2]COC + [CH2]Cl | 3.909